Computed conformers (gas phase, atoms numbered as in the SMILES, hydrogens last, ±0.1 kcal/mol):

Oc1cc(C2CC2)ccn1

conformer: shape | relative energy (kcal/mol)
1: H11-O1-C2-C3 180°; C3-C4-C5-C6 -145° | 0.00
2: H11-O1-C2-C3 180°; C3-C4-C5-C6 -34° | 0.09
3: H11-O1-C2-C3 180°; C3-C4-C5-C6 -125° | 1.69
4: H11-O1-C2-C3 0°; C3-C4-C5-C6 -144° | 5.06
5: H11-O1-C2-C3 0°; C3-C4-C5-C6 -35° | 5.29

CC(C)[C@H]1C=C(CCO)C1

1: C1-C2-C4-C5 -171°; C5-C6-C7-C8 -101°; C6-C7-C8-O9 63°; C7-C8-O9-H24 -49° | 0.00
2: C1-C2-C4-C5 -170°; C5-C6-C7-C8 15°; C6-C7-C8-O9 64°; C7-C8-O9-H24 -52° | 0.29
3: C1-C2-C4-C5 79°; C5-C6-C7-C8 -106°; C6-C7-C8-O9 62°; C7-C8-O9-H24 -47° | 1.07
4: C1-C2-C4-C5 67°; C5-C6-C7-C8 -117°; C6-C7-C8-O9 -175°; C7-C8-O9-H24 -63° | 1.49

O=C(Nc1[nH]nc2c1CC2)Nc1cccc2n[nH]nc12

1: O1-C2-N3-C4 1°; C2-N3-C4-N5 -1°; O1-C2-N11-C12 0°; C2-N11-C12-C13 -1°; hydrogen bond N5-H···O1 2.07 Å | 0.00
2: O1-C2-N3-C4 -1°; C2-N3-C4-N5 -3°; O1-C2-N11-C12 148°; C2-N11-C12-C13 -132°; hydrogen bond N3-H···N19 1.88 Å; hydrogen bond N5-H···O1 2.06 Å | 1.00
3: O1-C2-N3-C4 1°; C2-N3-C4-N5 1°; O1-C2-N11-C12 -179°; C2-N11-C12-C13 39°; hydrogen bond N5-H···O1 2.06 Å | 1.40

CSCNC(=O)OCCl

1: C1-S2-C3-N4 65°; S2-C3-N4-C5 -100°; C3-N4-C5-O6 -11°; N4-C5-O7-C8 -172°; C5-O7-C8-Cl9 84° | 0.00
2: C1-S2-C3-N4 65°; S2-C3-N4-C5 -101°; C3-N4-C5-O6 -11°; N4-C5-O7-C8 178°; C5-O7-C8-Cl9 176° | 2.56
3: C1-S2-C3-N4 -65°; S2-C3-N4-C5 97°; C3-N4-C5-O6 -167°; N4-C5-O7-C8 179°; C5-O7-C8-Cl9 172° | 3.94

C=CO[C@H](/C=C\NC(C)=O)C(=O)OC

1: C1-C2-O3-C4 1°; C2-O3-C4-C5 -170°; O3-C4-C5-C6 -54°; C5-C6-N7-C8 180°; C6-N7-C8-C9 175°; hydrogen bond N7-H···O12 2.12 Å | 0.00
2: C1-C2-O3-C4 0°; C2-O3-C4-C5 -171°; O3-C4-C5-C6 167°; C5-C6-N7-C8 -176°; C6-N7-C8-C9 -172°; hydrogen bond N7-H···O12 2.05 Å | 0.22
3: C1-C2-O3-C4 -1°; C2-O3-C4-C5 -171°; O3-C4-C5-C6 -40°; C5-C6-N7-C8 -178°; C6-N7-C8-C9 -179° | 1.31
4: C1-C2-O3-C4 3°; C2-O3-C4-C5 -75°; O3-C4-C5-C6 167°; C5-C6-N7-C8 -173°; C6-N7-C8-C9 -175°; hydrogen bond N7-H···O12 2.03 Å | 1.55
5: C1-C2-O3-C4 3°; C2-O3-C4-C5 -74°; O3-C4-C5-C6 -37°; C5-C6-N7-C8 180°; C6-N7-C8-C9 180° | 2.52

NC(=O)C(=C=O)CC(F)(F)F

1: H12-N1-C2-O3 153°; N1-C2-C4-C5 -14°; C2-C4-C7-C8 -101°; C4-C7-C8-F9 178° | 0.00
2: H12-N1-C2-O3 -11°; N1-C2-C4-C5 -177°; C2-C4-C7-C8 -88°; C4-C7-C8-F9 -180° | 0.65